Calculated proton affinities (isolated molecules, 298.15 K, from a machine-learned potential, ±0.02 eV)

COC(=O)CNC1CS1

ion formed	atom	proton affinity (eV)
COC(=O)C[NH2+]C1CS1	N	9.371
COC(=[OH+])CNC1CS1	O	8.946
C[OH+]C(=O)CNC1CS1	O	8.311

CCC=CO[Si](C)(C)C

ion formed	atom	proton affinity (eV)
CCC=C[OH+][Si](C)(C)C	O	8.607

O=C(CO)NCCO

ion formed	atom	proton affinity (eV)
OCCNC(=[OH+])CO	O	9.604

NCCNC(=O)OCC(=O)O

ion formed	atom	proton affinity (eV)
[NH3+]CCNC(=O)OCC(=O)O	N	10.113

CC(=O)CNC(=O)OCC=O

ion formed	atom	proton affinity (eV)
CC(=O)CNC(=[OH+])OCC=O	O	9.218
CC(=[OH+])CNC(=O)OCC=O	O	9.005

N#CCNS(=O)(=O)c1cccc(C=O)c1

ion formed	atom	proton affinity (eV)
N#CCNS(=O)(=O)c1cccc(C=[OH+])c1	O	8.803
N#CCNS(=O)(=[OH+])c1cccc(C=O)c1	O	8.162

O=CCC(Br)CCCl

ion formed	atom	proton affinity (eV)
[OH+]=CCC(Br)CCCl	O	8.289

NC(=O)C1CCC(S)C1

ion formed	atom	proton affinity (eV)
NC(=[OH+])C1CCC(S)C1	O	9.581

COC(NC(=O)c1ccccc1)c1ccccc1

ion formed	atom	proton affinity (eV)
COC(NC(=[OH+])c1ccccc1)c1ccccc1	O	9.704

CC(C)(CC1CC1)C(N)=O

ion formed	atom	proton affinity (eV)
CC(C)(CC1CC1)C(N)=[OH+]	O	9.473

NCc1cc(C(=O)O)[nH]n1

ion formed	atom	proton affinity (eV)
[NH3+]Cc1cc(C(=O)O)[nH]n1	N	9.623
NCc1cc(C(=O)O)[nH][nH+]1	N	9.498
NCc1cc(C(O)=[OH+])[nH]n1	O	8.429

C=Cc1ccc(C(N)=O)o1

ion formed	atom	proton affinity (eV)
C=Cc1ccc(C(N)=[OH+])o1	O	9.267